# Bonds broken and formed, computed (isolated molecules, 298.15 K, bond dissociation enthalpies in kJ/mol, from a machine-learned potential, ±3 kJ/mol)

COC(=O)c1ccc(N)cc1 + CCl (chloromethane) → Cc1ccc(N)cc1 + COC(=O)Cl
Broken: C-C in COC(=O)c1ccc(N)cc1 461, C-Cl in CCl (chloromethane) 350
Formed: C-C in Cc1ccc(N)cc1 433, C-Cl in COC(=O)Cl 360
ΔH = 811 - 793 = 18 kJ/mol

N#CCNC(=O)CCc1ccccc1 + N (ammonia) → N#CCN + NC(=O)CCc1ccccc1
Broken: C-N in N#CCNC(=O)CCc1ccccc1 364, N-H in N (ammonia) 449
Formed: C-N in N#CCN 326, N-H in NC(=O)CCc1ccccc1 470
ΔH = 813 - 796 = 17 kJ/mol

CC(=O)NC1OC1c1ccc(N)cc1 + CCl (chloromethane) → CC(=O)NC1OC1c1ccc(C)cc1 + NCl
Broken: C-N in CC(=O)NC1OC1c1ccc(N)cc1 439, C-Cl in CCl (chloromethane) 350
Formed: C-C in CC(=O)NC1OC1c1ccc(C)cc1 434, N-Cl in NCl 256
ΔH = 789 - 690 = 99 kJ/mol